Computed conformers of CN(C)/C=C/C=N/[SiH3] (isolated molecules, atoms numbered as in the SMILES, hydrogens last, ±0.4 kJ/mol)

conformer: shape, ΔE (kJ/mol)
1: C1-N2-C4-C5 8°; C4-C5-C6-N7 179°, 0.00
2: C1-N2-C4-C5 -161°; C4-C5-C6-N7 2°, 5.34